Enthalpies of homolysis (calculated, isolated molecules, 298.15 K, from a machine-learned potential, ±0.5 kcal/mol)

**CC1CCN(C=O)CC1**

bond  radicals formed                           enthalpy of homolysis (kcal/mol)
C-C   methyl radical ([CH3]) + O=CN1CC[CH]CC1   89.6
C-H   CC1CCN([C]=O)CC1 + hydrogen atom ([H])    94.2
C-H   CC1C[CH]N(C=O)CC1 + hydrogen atom ([H])   95.1
C-N   CC1CC[N]CC1 + formyl radical ([CH]=O)     95.2
C-H   C[C]1CCN(C=O)CC1 + hydrogen atom ([H])    97.5
C-H   CC1[CH]CN(C=O)CC1 + hydrogen atom ([H])   100.8
C-H   [CH2]C1CCN(C=O)CC1 + hydrogen atom ([H])  102.2

**OCCCC1CC1**

bond  radicals formed                         enthalpy of homolysis (kcal/mol)
C-C   [CH2]O + [CH2]CC1CC1                    86.3
C-C   [CH2]CO + [CH2]C1CC1                    86.5
C-O   hydroxyl radical ([OH]) + [CH2]CCC1CC1  94.1
C-H   O[CH]CCC1CC1 + hydrogen atom ([H])      94.6
C-H   OCC[CH]C1CC1 + hydrogen atom ([H])      97.2
C-C   [CH2]CCO + [CH]1CC1                     98.4
C-H   OC[CH]CC1CC1 + hydrogen atom ([H])      99.2
O-H   [O]CCCC1CC1 + hydrogen atom ([H])       104.6
C-H   OCCC[C]1CC1 + hydrogen atom ([H])       106.1
C-H   OCCCC1[CH]C1 + hydrogen atom ([H])      108.6